Isomers of C12H13NO3 (computed, isolated molecules, 298.15 K, from a machine-learned potential, ±0.011 eV):

isomer: ΔH relative to the lowest isomer listed (eV)
- NC(=O)/C(O)=C/C(=O)CCc1ccccc1: 0.000
- NC(=O)/C(O)=C\C(=O)CCc1ccccc1: 0.143